## Computed reaction enthalpies from bond strengths (gas phase, 298.15 K, bond dissociation enthalpies in kcal/mol, ±0.5 kcal/mol)

CSc1ccc(Cl)nc1 + O -> Oc1ccc(Cl)nc1 + CS
Broken: C-S in CSc1ccc(Cl)nc1 87.2, O-H in O 118.6
Formed: C-O in Oc1ccc(Cl)nc1 111.7, S-H in CS 86.1
ΔH = 205.8 - 197.8 = 8.0 kcal/mol